Bond strengths (computed, gas phase, 298.15 K, ±0.5 kcal/mol):

**(4-fluorophenyl)oxirane, Fc1ccc(C2CO2)cc1**

| bond | radicals formed | bond dissociation enthalpy (kcal/mol) |
| --- | --- | --- |
| C-F | fluorine atom, [F] + [c]1ccc(C2CO2)cc1 | 126.6 |
| C-H | Fc1[c]cc(C2CO2)cc1 + hydrogen atom, [H] | 115.1 |
| C-H | Fc1c[c]c(C2CO2)cc1 + hydrogen atom, [H] | 114.1 |
| C-C | Fc1cc[c]cc1 + [CH]1CO1 | 110.4 |
| C-H | Fc1ccc(C2[CH]O2)cc1 + hydrogen atom, [H] | 103.6 |
| C-H | Fc1ccc([C]2CO2)cc1 + hydrogen atom, [H] | 97.6 |

**cyanooxirane, N#CC1CO1**

| bond | radicals formed | bond dissociation enthalpy (kcal/mol) |
| --- | --- | --- |
| C-C | [C]#N + [CH]1CO1 | 121.1 |
| C-H | N#CC1[CH]O1 + hydrogen atom, [H] | 104.8 |
| C-H | N#C[C]1CO1 + hydrogen atom, [H] | 100.4 |